Electron affinities of radicals, calculated (gas phase, 298.15 K, from a machine-learned potential, ±0.5 kcal/mol)

radical: anion; electron affinity (kcal/mol)
COCNC(=O)O[CH]C(N)=O: COCNC(=O)O[CH-]C(N)=O; 36.7
COCNC(=O)O[CH]C(C)=O: COCNC(=O)O[CH-]C(C)=O; 46.9
COCNC(=O)O[CH]C=O: COCNC(=O)O[CH-]C=O; 47.2
[CH2]C(=O)OCOC(=O)NCOC: [CH2-]C(=O)OCOC(=O)NCOC; 51.1
[CH2]C(=O)COC(=O)NCOC: [CH2-]C(=O)COC(=O)NCOC; 54.6
COC[N]C(=O)OCN: COC[N-]C(=O)OCN; 65.1
COC[N]C(=O)OCN(C)C: COC[N-]C(=O)OCN(C)C; 66.4
COC[N]C(=O)OCC(C)C: COC[N-]C(=O)OCC(C)C; 66.8
COC[N]C(=O)OCC(C)(C)C: COC[N-]C(=O)OCC(C)(C)C; 67.0
COC[N]C(=O)OCOC: COC[N-]C(=O)OCOC; 70.8
COC[N]C(=O)OCO: COC[N-]C(=O)OCO; 73.8
COC[N]C(=O)OCC(C)=O: COC[N-]C(=O)OCC(C)=O; 73.9
COCNC(=O)OCC([NH])=O: COCNC(=O)OCC([NH-])=O; 74.2
COC[N]C(=O)OCF: COC[N-]C(=O)OCF; 74.2
COC[N]C(=O)OCOC(C)=O: COC[N-]C(=O)OCOC(C)=O; 74.8
COC[N]C(=O)OCC=O: COC[N-]C(=O)OCC=O; 75.0
COC[N]C(=O)OCCl: COC[N-]C(=O)OCCl; 76.8
COC[N]C(=O)OCC(N)=O: COC[N-]C(=O)OCC(N)=O; 77.1